Deprotonation enthalpies, computed (isolated molecules, 298.15 K, ±0.03 eV):

COC(=O)C1CCC(=O)C(C(=O)O)C1:

ion formed,atom,deprotonation enthalpy (eV)
COC(=O)C1CCC(=O)[C-](C(=O)O)C1,C,14.143
COC(=O)C1CCC(=O)C(C(=O)[O-])C1,O,14.397
COC(=O)[C-]1CCC(=O)C(C(=O)O)C1,C,15.296

CCC(=O)OCC(C)(C)C:

ion formed,atom,deprotonation enthalpy (eV)
C[CH-]C(=O)OCC(C)(C)C,C,16.091

O=S(=O)(Nc1nc[nH]n1)c1ccoc1:

ion formed,atom,deprotonation enthalpy (eV)
O=S(=O)(Nc1nc[n-]n1)c1ccoc1,N,14.369
O=S(=O)([N-]c1nc[nH]n1)c1ccoc1,N,14.473